Calculated enthalpies of isomers (isolated molecules, 298.15 K)

C7H14O2S (±0.2 kcal/mol):

{"isomer": "CC(C)/C=C/CS(C)(=O)=O", "relative_enthalpy_kcal_per_mol": 0.0}
{"isomer": "CC(C)/C=C\\CS(C)(=O)=O", "relative_enthalpy_kcal_per_mol": 1.1}

C12H10FNO2 (±0.7 kcal/mol):

{"isomer": "O=C(O)Cc1ccc(-c2ccc(F)cc2)[nH]1", "relative_enthalpy_kcal_per_mol": 0.0}
{"isomer": "N#CCC(=O)CCC(=O)c1ccc(F)cc1", "relative_enthalpy_kcal_per_mol": 20.8}
{"isomer": "C=C[C@@H](OC(=O)CF)c1ccc(C#N)cc1", "relative_enthalpy_kcal_per_mol": 34.6}
{"isomer": "C=C[C@@H](C#N)OC(=O)Cc1ccc(F)cc1", "relative_enthalpy_kcal_per_mol": 35.4}
{"isomer": "N#Cc1ccc([C@@H](O)/C=C\\C(=O)CF)cc1", "relative_enthalpy_kcal_per_mol": 41.8}
{"isomer": "O=[N+]([O-])[C@H]1C=C[C@@H](c2ccc(F)cc2)C=C1", "relative_enthalpy_kcal_per_mol": 94.6}

C13H22FN3O (±0.3 kcal/mol):

{"isomer": "CCC(=O)N1CC[C@@](F)([C@H](C)CN(C)C)[C@H]1C#N", "relative_enthalpy_kcal_per_mol": 0.0}
{"isomer": "CCC(=O)N1CC[C@@](F)([C@@H](C)CN(C)C)[C@H]1C#N", "relative_enthalpy_kcal_per_mol": 2.2}
{"isomer": "CCC(=O)N1CC[C@@](F)([C@H](C)CN(C)C)[C@@H]1C#N", "relative_enthalpy_kcal_per_mol": 3.1}
{"isomer": "CCC(=O)N1CC[C@@](F)([C@@H](C)CN(C)C)[C@@H]1C#N", "relative_enthalpy_kcal_per_mol": 3.7}

C6H10BrN (±0.18 kcal/mol):

{"isomer": "BrC/N=C/C1CCC1", "relative_enthalpy_kcal_per_mol": 0.0}
{"isomer": "BrC/N=C\\C1CCC1", "relative_enthalpy_kcal_per_mol": 3.4}